**Tautomers (calculated, isolated molecules, 298.15 K, machine-learned potential, ±1.5 kJ/mol)**

tautomer A                   tautomer B                   ΔH (A to B) (kJ/mol)  ΔG (A to B) (kJ/mol)
COCC=CC(=N)O                 COCC=CC(N)=O                 -45.8                 -51.2
COCCC=O                      COCC=CO                      25.8                  29.8
COOC=CC(=N)O                 COOC=CC(N)=O                 -47.3                 -49.2
C=C(O)C=CP(=O)(OC)OC         COP(=O)(C=CC(C)=O)OC         -35.1                 -42.6
C=C(O)C=Cc1ccc(OC)cc1        COc1ccc(C=CC(C)=O)cc1        -44.3                 -46.2
COc1ccc(C=C=[N+]([O-])O)cc1  COc1ccc(C=C[N+](=O)[O-])cc1  -160.9                -157.6
CS(=O)(=O)CC=N               CS(=O)(=O)C=CN               -13.7                 -11.3
CS(=O)(=O)CC=O               CS(=O)(=O)C=CO               5.7                   10.2